# Computed conformers (gas phase, atoms numbered as in the SMILES, hydrogens last, from a machine-learned potential, ±0.004 eV)

## Cc1ccc(CC(=O)OC(=O)CS)cc1

conformer	shape	ΔE (eV)
1	C4-C5-C6-C7 76°; C5-C6-C7-O8 -102°; C6-C7-O9-C10 -163°; C7-O9-C10-O11 -130°; O9-C10-C12-S13 66°	0.000
2	C4-C5-C6-C7 69°; C5-C6-C7-O8 -132°; C6-C7-O9-C10 46°; C7-O9-C10-O11 24°; O9-C10-C12-S13 167°	0.033
3	C4-C5-C6-C7 -117°; C5-C6-C7-O8 -132°; C6-C7-O9-C10 44°; C7-O9-C10-O11 19°; O9-C10-C12-S13 -69°	0.048
4	C4-C5-C6-C7 -65°; C5-C6-C7-O8 132°; C6-C7-O9-C10 -42°; C7-O9-C10-O11 -27°; O9-C10-C12-S13 177°	0.067
5	C4-C5-C6-C7 -95°; C5-C6-C7-O8 -100°; C6-C7-O9-C10 -161°; C7-O9-C10-O11 -141°; O9-C10-C12-S13 135°	0.075

## Cc1ccc(CC(=O)OC(=O)C[N+](=O)[O-])cc1

conformer	shape	ΔE (eV)
1	C4-C5-C6-C7 -107°; C5-C6-C7-O8 1°; C6-C7-O9-C10 157°; C7-O9-C10-O11 161°; O9-C10-C12-N13 -42°	0.000
2	C4-C5-C6-C7 -98°; C5-C6-C7-O8 -100°; C6-C7-O9-C10 -162°; C7-O9-C10-O11 -156°; O9-C10-C12-N13 157°	0.007
3	C4-C5-C6-C7 86°; C5-C6-C7-O8 -97°; C6-C7-O9-C10 -163°; C7-O9-C10-O11 -153°; O9-C10-C12-N13 156°	0.007
4	C4-C5-C6-C7 -96°; C5-C6-C7-O8 -97°; C6-C7-O9-C10 -159°; C7-O9-C10-O11 -152°; O9-C10-C12-N13 153°	0.008

## Cc1ccc(CC(=O)OC(=O)C[Si](C)(C)C)cc1

conformer	shape	ΔE (eV)
1	C4-C5-C6-C7 -120°; C5-C6-C7-O8 -104°; C6-C7-O9-C10 -167°; C7-O9-C10-O11 -124°; O9-C10-C12-Si13 88°	0.000
2	C4-C5-C6-C7 54°; C5-C6-C7-O8 -120°; C6-C7-O9-C10 -131°; C7-O9-C10-O11 14°; O9-C10-C12-Si13 -78°	0.005
3	C4-C5-C6-C7 -86°; C5-C6-C7-O8 95°; C6-C7-O9-C10 -173°; C7-O9-C10-O11 55°; O9-C10-C12-Si13 85°	0.012
4	C4-C5-C6-C7 112°; C5-C6-C7-O8 131°; C6-C7-O9-C10 -45°; C7-O9-C10-O11 -20°; O9-C10-C12-Si13 75°	0.033
5	C4-C5-C6-C7 60°; C5-C6-C7-O8 -136°; C6-C7-O9-C10 44°; C7-O9-C10-O11 25°; O9-C10-C12-Si13 -70°	0.036